Proton affinities of CC(=O)NN1CCOC(S(C)(=O)=O)C1 (calculated, gas phase, 298.15 K, machine-learned potential, ±2 kJ/mol)

ion formed: atom | proton affinity (kJ/mol)
CC(=[OH+])NN1CCOC(S(C)(=O)=O)C1: O | 953
CC(=O)N[NH+]1CCOC(S(C)(=O)=O)C1: N | 929
CC(=O)NN1CC[OH+]C(S(C)(=O)=O)C1: O | 822